**Car cut from silver chloride, Ag22Cl22, computed**

Root-mean-square spreads of the atoms along three axes (Å): as cut 4.4 × 3.2 × 2.9, relaxed 3.3 × 2.8 × 2.3

Energy released: 16.7 eV, ±2%


**Horse cut from silicon, H46Si38, heated, 1.5 ps at each temperature**

| temperature (K) | bonds left from before heating | pieces | outcome |
| --- | --- | --- | --- |
| 300 | 100% | 1 | holds its shape |
| 700 | 100% | 1 | holds its shape |
| 1100 | 100% | 1 | holds its shape |
| 1600 | 100% | 1 | bends but holds |
| 2200 | 100% | 1 | holds its shape |


**Skateboard cut from table salt, Na31Cl31, heated, 1.5 ps at each temperature**

temperature (K)  bonds left from before heating  pieces  outcome
300              98%                             1       bends but holds
700              93%                             1       bends but holds
1100             81%                             1       rearranges
1600             58%                             1       loses its order
2200             36%                             1       loses its order


**Windmill cut from gold, Au44**

Root-mean-square spreads of the atoms along three axes (Å): as cut 5.2 × 3.8 × 1.4, relaxed 3.3 × 2.7 × 1.7

Energy released: 26.7 eV, error not measured